Electron affinities of radicals, computed (isolated molecules, 298.15 K, from a machine-learned potential, ±3 kJ/mol)

radical: anion; electron affinity (kJ/mol)
Cc1cc(OCO)cc(OC(F)(F)F)c1C(=O)[CH]F: Cc1cc(OCO)cc(OC(F)(F)F)c1C(=O)[CH-]F; 208.7
Cc1cc(Oc2cncnc2CC([O])O)ccc1C(=O)O: Cc1cc(Oc2cncnc2CC([O-])O)ccc1C(=O)O; 299.1
Cc1cc(Oc2cncnc2CC(O)O)ccc1C([O])=O: Cc1cc(Oc2cncnc2CC(O)O)ccc1C(=O)[O-]; 363.7
Cc1cc(S(=O)(=O)[N]c2nc(F)cnc2C)ncn1: Cc1cc(S(=O)(=O)[N-]c2nc(F)cnc2C)ncn1; 376.6
[CH2]S(=O)(=O)c1ccc(CCn2nnnc2NN)c(C)c1: [CH2-]S(=O)(=O)c1ccc(CCn2nnnc2NN)c(C)c1; 269.8
Cc1cc(S(C)(=O)=O)ccc1CCn1nnnc1[N]N: Cc1cc(S(C)(=O)=O)ccc1CCn1nnnc1[N-]N; 224.8
Cc1cc(S(C)(=O)=O)ccc1CCn1nnnc1N[NH]: Cc1cc(S(C)(=O)=O)ccc1CCn1nnnc1N[NH-]; 165.1
Cc1cc([S])c(S(=O)(=O)NC2([Si](C)(C)C)CC2)cn1: Cc1cc([S-])c(S(=O)(=O)NC2([Si](C)(C)C)CC2)cn1; 352.8
Cc1cc([S])nn1CN: Cc1cc([S-])nn1CN; 208.5
Cc1cc(SC2=N[N]N=C2C=NO)c2c(c1)N(B(O)O)CC2CO: Cc1cc(Sc2n[n-]nc2C=NO)c2c(c1)N(B(O)O)CC2CO; 377.7
Cc1cc(Sc2n[nH]nc2C=N[O])c2c(c1)N(B(O)O)CC2CO: Cc1cc(Sc2n[nH]nc2C=N[O-])c2c(c1)N(B(O)O)CC2CO; 257.5
Cc1cc(Sc2n[nH]nc2C=NO)c2c(c1)N(B([O])O)CC2CO: Cc1cc(Sc2n[nH]nc2C=NO)c2c(c1)N(B([O-])O)CC2CO; 337.9